Isomers (computed, gas phase, 298.15 K)

C9H11BO3S (±0.6 kcal/mol):

isomer,ΔH relative to the lowest isomer listed (kcal/mol)
O=C(Cc1ccccc1)SCB(O)O,0.0
OB(O)COC(=S)Cc1ccccc1,16.3
C=COc1c(SC)cccc1B(O)O,28.7
C[S@](=O)/C=C/c1cccc(B(O)O)c1,34.1
C=C(CO/C=C\c1cccs1)B(O)O,43.0
C=C[C@H](S/C=C/c1ccco1)B(O)O,49.4

C13H16O3 (±0.3 kcal/mol):

isomer,ΔH relative to the lowest isomer listed (kcal/mol)
COC[C@H]1CC[C@H](Oc2ccccc2)C1=O,0.0
COC[C@H]1CC[C@@H](Oc2ccccc2)C1=O,1.0